## Bond lengths and angles, calculated (gas phase, atoms numbered as in the SMILES, hydrogens last)

### O=[N+]([O-])/C(=N/O)c1cccc2ncccc12

bond,length (Å)
O1=N2,1.222
N2-O3,1.217
N2-C4,1.486
C4=N5,1.272
N5-O6,1.380
C4-C7,1.469
C7:C8,1.374
C8:C9,1.410
C9:C10,1.370
C10:C11,1.416
C11:N12,1.363
N12:C13,1.313
C13:C14,1.413
C14:C15,1.368
C15:C16,1.415
C16:C7,1.424
C16:C11,1.416

angle,value (degrees)
O1-N2-O3,126.2
O1-N2-C4,115.2
O3-N2-C4,118.6
N2-C4-N5,112.2
N2-C4-C7,117.1
N5-C4-C7,130.6
C4-N5-O6,112.1
C4-C7-C8,119.5
C4-C7-C16,120.0
C8-C7-C16,120.5
C7-C8-C9,120.4
C8-C9-C10,120.4
C9-C10-C11,120.5
C10-C11-N12,117.6

### O=[N+]([O-])/C(=N\O)c1cccc2ncccc12

bond,length (Å)
O1=N2,1.219
N2-O3,1.217
N2-C4,1.484
C4=N5,1.273
N5-O6,1.387
C4-C7,1.466
C7:C8,1.379
C8:C9,1.408
C9:C10,1.367
C10:C11,1.416
C11:N12,1.363
N12:C13,1.312
C13:C14,1.410
C14:C15,1.369
C15:C16,1.416
C16:C7,1.432
C16:C11,1.420

angle,value (degrees)
O1-N2-O3,126.8
O1-N2-C4,116.9
O3-N2-C4,116.3
N2-C4-N5,118.6
N2-C4-C7,115.7
N5-C4-C7,125.7
C4-N5-O6,111.8
C4-C7-C8,117.8
C4-C7-C16,122.4
C8-C7-C16,119.8
C7-C8-C9,121.2
C8-C9-C10,120.2
C9-C10-C11,120.3
C10-C11-N12,116.6

### O=[N+]([O-])/C(=N/O)c1ccsc1

bond,length (Å)
O1=N2,1.222
N2-O3,1.217
N2-C4,1.481
C4=N5,1.274
N5-O6,1.385
C4-C7,1.453
C7:C8,1.431
C8:C9,1.361
C9:S10,1.710
S10:C11,1.699
C11:C7,1.378

angle,value (degrees)
O1-N2-O3,126.4
O1-N2-C4,115.9
O3-N2-C4,117.8
N2-C4-N5,110.6
N2-C4-C7,115.5
N5-C4-C7,133.9
C4-N5-O6,112.4
C4-C7-C8,123.1
C4-C7-C11,125.0
C8-C7-C11,111.9
C7-C8-C9,112.3
C8-C9-S10,111.8
C9-S10-C11,92.4
S10-C11-C7,111.6

### O=[N+]([O-])/C(=N\O)c1ccsc1

bond,length (Å)
O1=N2,1.219
N2-O3,1.219
N2-C4,1.479
C4=N5,1.273
N5-O6,1.386
C4-C7,1.450
C7:C8,1.427
C8:C9,1.361
C9:S10,1.714
S10:C11,1.702
C11:C7,1.372

angle,value (degrees)
O1-N2-O3,126.8
O1-N2-C4,116.6
O3-N2-C4,116.6
N2-C4-N5,120.3
N2-C4-C7,116.1
N5-C4-C7,123.6
C4-N5-O6,111.8
C4-C7-C8,123.7
C4-C7-C11,123.7
C8-C7-C11,112.6
C7-C8-C9,111.8
C8-C9-S10,112.0
C9-S10-C11,92.1
S10-C11-C7,111.5

### O=[N+]([O-])/C(=N/c1cnccn1)c1ccccc1

bond,length (Å)
O1=N2,1.219
N2-O3,1.217
N2-C4,1.491
C4=N5,1.259
N5-C6,1.405
C6:C7,1.399
C7:N8,1.327
N8:C9,1.337
C9:C10,1.387
C10:N11,1.335
C4-C12,1.473
C12:C13,1.395
C13:C14,1.389
C14:C15,1.390
C15:C16,1.392
C16:C17,1.387
N11:C6,1.328
C17:C12,1.396

angle,value (degrees)
O1-N2-O3,126.9
O1-N2-C4,116.6
O3-N2-C4,116.5
N2-C4-N5,113.5
N2-C4-C12,113.2
N5-C4-C12,133.3
C4-N5-C6,120.8
N5-C6-C7,118.4
N5-C6-N11,119.1
C7-C6-N11,122.4
C6-C7-N8,121.6
C7-N8-C9,116.2
N8-C9-C10,121.8
C9-C10-N11,122.2

### O=[N+]([O-])[C@@H](/C=C(\CCO)c1cnccn1)c1ncns1

bond,length (Å)
O1=N2,1.215
N2-O3,1.224
N2-C4,1.505
C4-C5,1.501
C5=C6,1.340
C6-C7,1.500
C7-C8,1.529
C8-O9,1.412
C6-C10,1.482
C10:C11,1.399
C11:N12,1.330
N12:C13,1.334
C13:C14,1.389
C14:N15,1.332
C4-C16,1.501
C16:N17,1.313
N17:C18,1.365
C18:N19,1.310
N19:S20,1.645
N15:C10,1.337
S20:C16,1.707

angle,value (degrees)
O1-N2-O3,125.9
O1-N2-C4,117.3
O3-N2-C4,116.7
N2-C4-C5,107.9
N2-C4-C16,110.8
C5-C4-C16,111.2
C4-C5-C6,124.8
C5-C6-C7,125.4
C5-C6-C10,118.7
C7-C6-C10,115.9
C6-C7-C8,111.6
C7-C8-O9,113.0
C6-C10-C11,122.0
C6-C10-N15,117.2